## Isomers, calculated (gas phase, 298.15 K)

### C3H5F2NO (±0.007 eV)

isomer: relative enthalpy (eV)
- O[C@H]1C[N@]1C(F)F: 0.000
- O[C@H]1C[N@@]1C(F)F: 0.114

### C7H7F (±0.016 eV)

- Cc1cccc(F)c1: 0.000
- Cc1ccc(F)cc1: 0.019
- FC1C=CC=CC=C1: 1.417
- F[C@H]1[C@@H]2C=CC=C[C@H]12: 1.794
- C#CC/C=C/C=C\F: 2.983
- CC#CC=C=CCF: 3.468
- C#CCCC#CCF: 3.730
- CC#C[C@H]1C=C1CF: 4.314

### C9H11N (±0.009 eV)

- C#C/C=C\NC(C=C)C=C: 0.000
- C#C/C=C/NC(C=C)C=C: 0.097